## Calculated geometry and vibrations (gas phase, Å, at the energy minimum)

### O=Cc1cc(/N=C/[C@H]2CC[C@H]3CCCC[C@H]32)cc2ccccc12, C21H23NO

Vibrational wavenumbers, cm⁻¹: 15, 27, 44, 67, 80, 104, 118, 148, 163, 177, 187, 218, 244, 264, 279, 306, 330, 347, 372, 388, 425, 429, 462, 488, 508, 518, 529, 576, 589, 602, 610, 641, 662, 725, 729, 768, 780, 787, 791, 812, 838, 854, 870, 878, 893, 904, 910, 917, 919, 953, 971, 984, 996, 1001, 1013, 1018, 1020, 1042, 1047, 1060, 1065, 1071, 1083, 1098, 1117, 1142, 1154, 1166, 1175, 1194, 1207, 1213, 1224, 1242, 1250, 1274, 1279, 1286, 1300, 1308, 1313, 1316, 1348, 1356, 1371, 1373, 1376, 1384, 1389, 1394, 1402, 1404, 1409, 1420, 1434, 1466, 1487, 1489, 1493, 1493, 1500, 1508, 1523, 1549, 1617, 1640, 1667, 1702, 1749, 2921, 3000, 3010, 3013, 3014, 3020, 3023, 3029, 3034, 3057, 3064, 3064, 3075, 3076, 3081, 3096, 3123, 3170, 3175, 3177, 3189, 3204, 3243
Zero-point energy: 246.9 kcal/mol
Entropy at 298.15 K (vibrations below 60 cm^-1 counted as 60): 593.6 J/(mol K)
Rotational constants (GHz): 0.597, 0.108, 0.095

46
C21H23NO
H -4.6456 -0.7665 3.0250
C -0.5346 1.2564 2.7956
H -1.9965 1.7852 4.3580
C 2.4844 -1.9516 -4.9033
C -4.6118 0.8231 1.5926
H 2.0897 -2.5460 -5.7151
C 4.3282 -0.7122 -3.9424
H 0.4891 -1.4715 0.7653
C 3.5422 -0.4031 -2.8052
H 5.3389 -0.3429 -3.9930
H -2.1531 -1.5834 1.8964
H -1.9471 -0.4209 -0.2295
H 0.2139 1.3959 3.5734
C -0.5039 -0.1836 2.2601
C 0.4200 -0.4342 1.1165
H 3.5426 1.2661 0.1802
H -4.6391 0.8262 3.7577
C -1.9766 -0.5043 1.9276
C -2.4250 0.1060 0.5998
H 0.6835 -2.0283 -3.7565
H -2.4656 2.2622 2.7417
H -4.3208 1.8754 1.5379
C -3.9420 0.0627 0.4542
H 0.3735 -0.9649 -1.6056
H 5.5149 1.5593 -0.6824
C 5.3637 0.9816 -1.6128
H 4.4192 -1.6973 -5.8246
C 1.7008 -1.6642 -3.8155
C 3.1870 0.6537 -0.6393
H -0.2870 1.9498 1.9948
C 4.0127 0.3875 -1.7067
H -5.6969 0.7940 1.4851
H -4.2784 -0.9790 0.4684
N 1.0954 0.4867 0.5537
C 1.3952 -0.6054 -1.6178
C 3.8067 -1.4699 -4.9636
C 2.2084 -0.8902 -2.7447
C -1.9730 1.4759 3.3140
C -2.7017 0.1350 3.1199
O 6.2600 0.8905 -2.4217
H -0.2087 -0.8679 3.0632
H -2.4954 -0.4875 3.9961
C 1.8725 0.1422 -0.5693
C -4.2139 0.2353 2.9433
H -2.0869 1.1449 0.5376
H -4.2386 0.4793 -0.5093

### O=Cc1cc(/N=C/[C@H]2CC[C@H]3CCCC[C@@H]32)cc2ccccc12, C21H23NO

Vibrational wavenumbers, cm⁻¹: 14, 26, 33, 64, 75, 87, 114, 143, 164, 177, 203, 227, 253, 259, 280, 315, 324, 329, 377, 402, 416, 442, 449, 466, 499, 503, 517, 524, 548, 575, 596, 632, 656, 687, 725, 769, 777, 787, 792, 806, 854, 870, 881, 885, 895, 902, 922, 927, 938, 952, 975, 986, 992, 999, 1013, 1016, 1029, 1045, 1064, 1075, 1079, 1082, 1096, 1117, 1136, 1144, 1155, 1172, 1176, 1191, 1213, 1227, 1228, 1235, 1252, 1265, 1280, 1293, 1304, 1309, 1312, 1325, 1335, 1347, 1355, 1368, 1375, 1377, 1385, 1396, 1400, 1406, 1411, 1417, 1434, 1463, 1488, 1492, 1492, 1494, 1495, 1506, 1514, 1546, 1615, 1641, 1669, 1703, 1747, 2910, 2956, 2984, 2992, 3012, 3016, 3018, 3022, 3039, 3054, 3062, 3067, 3069, 3076, 3080, 3093, 3113, 3164, 3177, 3186, 3190, 3204, 3243
Zero-point energy: 246.5 kcal/mol
Entropy at 298.15 K (vibrations below 60 cm^-1 counted as 60): 597.6 J/(mol K)
Rotational constants (GHz): 0.605, 0.101, 0.092

46
C21H23NO
H -1.0595 1.5425 1.9289
H -2.6778 -1.0271 2.1420
C 1.9147 -1.8150 -2.0501
C 2.2315 -0.4398 -5.5164
H -2.5228 -0.0527 0.6886
H 1.7384 1.0025 2.5764
C 3.7172 -2.3335 -5.2515
C 0.1047 1.3625 -4.2564
H 4.4567 -2.9975 -5.6765
H -3.8909 0.0498 4.2385
C 0.5180 -0.1760 0.6358
H -0.1406 -1.3386 2.2524
H 0.7711 0.8345 0.2860
C 1.0019 -0.9677 -1.4712
C -2.5299 -0.0046 1.7797
H -1.4049 -0.3960 4.2201
H -0.3217 0.7003 -1.8222
C -1.2142 0.5239 2.3171
C 1.7888 -0.5870 -4.1779
H 1.8179 0.3523 -6.1182
C 1.0689 0.2938 3.0666
C -1.2181 0.6170 3.8390
H 0.5241 0.7135 5.1645
H 3.5049 -1.1660 -7.0553
C 0.0566 -0.2854 2.0442
H 3.7130 -3.2947 -3.3443
H -0.6332 1.8707 -3.6073
C 3.3053 -2.5006 -3.9556
C -3.6742 1.0262 3.7946
H -4.6299 0.4972 1.9314
C 0.2248 1.0002 4.1576
C 2.3375 -1.6353 -3.3883
H 0.3359 2.0838 4.0814
C 0.8067 0.2568 -3.5708
H 2.3248 -2.6272 -1.4642
C -3.6702 0.8889 2.2715
H -3.5587 1.8816 1.8247
C 0.4398 0.0626 -2.2560
H -2.3489 1.5663 5.4220
C -2.3304 1.5240 4.3312
H -2.1442 2.5423 3.9736
H 1.6932 -0.4986 3.4750
C 3.1747 -1.2935 -6.0340
N 0.6139 -1.1875 -0.1326
O 0.2617 1.7337 -5.3983
H -4.4764 1.6973 4.1044

### O=Cc1cc(/N=C\[C@H]2CC[C@H]3CCCC[C@H]32)cc2ccccc12, C21H23NO

Vibrational wavenumbers, cm⁻¹: 10, 21, 34, 69, 79, 86, 123, 127, 157, 183, 216, 226, 253, 279, 301, 308, 353, 374, 378, 393, 422, 453, 464, 468, 490, 509, 524, 577, 595, 604, 605, 649, 667, 726, 738, 764, 772, 786, 787, 812, 836, 859, 869, 878, 892, 906, 914, 915, 933, 945, 975, 977, 984, 993, 1010, 1011, 1017, 1044, 1045, 1057, 1063, 1081, 1082, 1112, 1120, 1143, 1149, 1166, 1172, 1189, 1205, 1218, 1225, 1243, 1246, 1274, 1283, 1288, 1304, 1308, 1309, 1316, 1349, 1355, 1359, 1370, 1376, 1378, 1389, 1396, 1404, 1408, 1412, 1426, 1435, 1463, 1488, 1491, 1493, 1494, 1498, 1507, 1521, 1547, 1616, 1640, 1667, 1702, 1748, 2918, 3011, 3012, 3017, 3025, 3027, 3039, 3047, 3052, 3061, 3066, 3066, 3076, 3081, 3092, 3096, 3113, 3172, 3173, 3176, 3189, 3203, 3243
Zero-point energy: 247.1 kcal/mol
Entropy at 298.15 K (vibrations below 60 cm^-1 counted as 60): 591.2 J/(mol K)
Rotational constants (GHz): 0.456, 0.145, 0.127

46
C21H23NO
H -0.0156 -0.4453 -1.2386
C 1.8274 -1.0809 -2.1334
C 0.5958 1.1537 -3.6179
C -2.1506 -1.0367 1.8196
C 0.0599 -0.2125 3.3050
H 3.0334 1.6606 -2.5725
H -0.2237 1.1354 5.3884
H -5.3878 -1.4448 0.8520
H -5.7507 -0.0699 2.8875
H 2.2241 3.0290 -1.8394
H 0.9268 0.0863 3.8819
O -2.2069 1.4131 5.5187
H -3.8422 0.6819 4.2381
H 0.8221 0.8908 0.5287
C 2.1377 -0.7461 0.7902
H 1.7864 -2.0364 -1.6060
H 1.0879 -0.0329 -5.3459
C -4.7456 -0.3378 2.5942
N 1.5694 -1.3375 1.7660
C -4.5409 -1.1179 1.4387
H 0.7112 2.1184 -4.1167
C 2.2929 1.9424 -1.8238
H -0.7007 -1.9849 0.5253
C -1.2301 0.9582 4.9664
H -0.4595 0.8802 -3.7072
H 3.6725 0.9115 -0.4785
H 2.7778 2.1908 0.3108
C -0.8369 -1.3783 1.4117
C 1.6056 0.3840 -0.0391
C -1.1995 0.1514 3.7272
C 1.4312 0.0855 -4.3174
C 0.9355 1.2940 -2.1371
C 0.2587 -0.9625 2.1258
C 1.3479 -1.2417 -3.5719
C -3.2683 -1.4613 1.0611
H 2.8790 -0.7754 -2.1444
C 0.9902 -0.0430 -1.3862
H 0.3107 -1.5917 -3.5704
C -2.3563 -0.2507 2.9860
H 3.1372 -1.1010 0.5398
C 2.6984 1.4013 -0.4344
H 0.1594 1.9004 -1.6598
H -3.0980 -2.0618 0.1770
H 2.4773 0.3988 -4.3718
C -3.6826 0.0868 3.3543
H 1.9393 -2.0033 -4.0818

### O=Cc1cc(/N=N/[C@H]2CCCc3c(F)n[nH]c3N2)[nH]n1, C11H12FN7O

Vibrational wavenumbers, cm⁻¹: 22, 28, 48, 78, 90, 126, 153, 159, 200, 202, 228, 262, 274, 284, 324, 361, 384, 404, 428, 438, 469, 522, 533, 556, 587, 607, 661, 668, 676, 695, 714, 720, 736, 765, 794, 840, 850, 880, 885, 929, 963, 994, 999, 1016, 1043, 1049, 1100, 1106, 1155, 1170, 1177, 1195, 1221, 1240, 1271, 1283, 1306, 1318, 1327, 1367, 1383, 1391, 1392, 1405, 1437, 1458, 1472, 1476, 1493, 1496, 1499, 1507, 1549, 1558, 1592, 1600, 1677, 1758, 2979, 3018, 3037, 3043, 3054, 3084, 3090, 3099, 3287, 3573, 3663, 3691
Zero-point energy: 153.9 kcal/mol
Entropy at 298.15 K (vibrations below 60 cm^-1 counted as 60): 548.8 J/(mol K)
Rotational constants (GHz): 0.545, 0.193, 0.165

32
C11H12FN7O
N -0.7223 -0.5216 -0.9214
H -3.1405 0.2147 0.2056
H 1.0688 3.4122 -1.0341
N -3.7607 -1.6994 0.5405
C -3.8051 -4.1183 0.6189
O -3.3153 -5.2028 0.4010
C 2.0996 2.1528 1.1694
C 2.0849 0.2584 -0.5981
C 3.1380 -0.2492 1.2269
H -0.2062 1.8392 -2.3939
C 0.1773 1.5205 -1.4214
H 2.2938 2.1493 2.2420
H 1.2972 0.1514 -2.4270
N 3.2780 -1.3235 0.4939
C 0.3181 2.7758 -0.5629
N 1.4098 0.8206 -1.6802
H 2.4499 -1.6906 -1.3353
H -0.0234 1.8389 1.3511
H -0.6382 3.2953 -0.6336
N 2.6201 -0.9812 -0.6487
H -1.1673 -3.3882 -0.6348
H -4.7919 -4.0064 1.0940
C -3.1417 -2.8555 0.2755
N -2.9182 -0.7614 0.1195
C -1.8825 -2.6499 -0.3225
C -1.7774 -1.2817 -0.4060
N -0.9289 0.7067 -0.8549
C 0.6560 2.5735 0.9126
C 2.4116 0.7988 0.6293
F 3.6760 -0.1980 2.4369
H 2.7691 2.9004 0.7335
H 0.4711 3.5192 1.4244

### O=Cc1cc(OC(=O)n2nncc2C=O)cc(F)c1O, C11H6FN3O5

Vibrational wavenumbers, cm⁻¹: 11, 31, 40, 56, 85, 126, 134, 157, 176, 189, 233, 240, 259, 280, 303, 320, 346, 398, 431, 439, 500, 516, 525, 579, 609, 632, 637, 694, 740, 754, 771, 775, 786, 823, 859, 889, 891, 914, 978, 992, 1014, 1024, 1056, 1082, 1118, 1143, 1196, 1213, 1279, 1296, 1314, 1320, 1346, 1356, 1405, 1420, 1429, 1476, 1493, 1521, 1578, 1651, 1684, 1723, 1739, 1829, 2988, 3070, 3201, 3224, 3292, 3479
Zero-point energy: 105.9 kcal/mol
Entropy at 298.15 K (vibrations below 60 cm^-1 counted as 60): 552.2 J/(mol K)
Rotational constants (GHz): 0.818, 0.146, 0.136

26
C11H6FN3O5
O -1.2095 -0.8583 1.0614
C 2.8191 -1.1549 0.2415
N -2.1256 2.5276 0.8215
N -3.1998 3.0867 1.2663
H -3.1545 -1.2234 2.2518
H 0.5224 0.6133 -2.2961
C 1.1668 0.1101 -1.5886
O 3.5212 -1.2842 -3.9349
C 3.1317 -1.2559 -1.1204
C 0.9035 0.1733 -0.2445
O 4.2082 -1.9533 -1.4797
C -1.1568 0.3079 0.8047
O -0.1772 0.9550 0.1783
C 2.5727 -0.6774 -3.4622
H 1.8739 -0.1423 -4.1222
C -3.9729 2.1518 1.8927
C 1.7259 -0.4518 0.6905
H 1.5207 -0.4015 1.7490
H -4.9183 2.3939 2.3412
C 2.2868 -0.6069 -2.0327
O -4.8758 -0.4253 2.9478
F 3.6148 -1.7621 1.1188
C -3.8092 -0.3575 2.3819
C -3.3471 0.9374 1.8351
H 4.2627 -1.9105 -2.4557
N -2.1837 1.2084 1.1545

### O=Cc1cc(S(=O)(=O)Nc2ccccc2)[nH]n1, C10H9N3O3S

Vibrational wavenumbers, cm⁻¹: 21, 29, 35, 93, 113, 118, 143, 207, 212, 269, 299, 315, 348, 414, 421, 433, 499, 520, 542, 562, 614, 625, 634, 659, 676, 708, 715, 767, 773, 846, 849, 854, 912, 937, 988, 999, 1009, 1015, 1018, 1021, 1048, 1102, 1123, 1175, 1195, 1200, 1212, 1247, 1291, 1301, 1347, 1360, 1390, 1427, 1445, 1475, 1493, 1504, 1532, 1559, 1642, 1650, 1759, 2983, 3178, 3192, 3202, 3213, 3223, 3283, 3562, 3638
Zero-point energy: 118.9 kcal/mol
Entropy at 298.15 K (vibrations below 60 cm^-1 counted as 60): 506.9 J/(mol K)
Rotational constants (GHz): 0.582, 0.354, 0.265

26
C10H9N3O3S
C -0.7584 -2.2927 -0.8269
C -2.7597 -1.8549 0.4516
C 1.5295 1.9597 0.0926
C 1.3719 2.0810 1.4874
C -0.7522 -0.9664 -1.2485
H 0.0459 0.3197 -2.6551
H 1.1024 3.1270 3.3733
H -3.5283 0.1473 0.3325
H -1.7658 -3.7557 0.3644
H 0.0136 -2.9632 -1.1727
C 1.1805 3.2965 2.2886
N 0.2818 -0.5053 -2.1195
H -3.5397 -2.2022 1.1131
H 1.6701 -0.9688 1.3070
C -1.7600 -2.7273 0.0331
C -1.7443 -0.0853 -0.8280
O 2.2104 -1.6585 -1.0702
O 1.1102 4.4020 1.8030
H -1.7204 0.9469 -1.1528
H 1.5523 2.7435 -0.6422
S 1.8109 -0.3744 -1.5402
N 1.4125 0.8913 2.1004
C 1.6710 0.6057 -0.1009
N 1.5870 0.0170 1.1192
C -2.7553 -0.5360 0.0123
O 2.5342 0.3531 -2.5216